Computed geometry (gas phase, Å, at the energy minimum):

47
C16H25N3O2S
C 0.225 -3.949 1.534
H -1.198 2.524 -1.317
H -2.099 2.511 0.192
H -1.935 -3.135 -1.886
C 0.659 0.513 -0.542
H 0.576 -0.894 -2.145
C -1.401 -0.095 -1.954
H 2.099 -3.110 -0.385
H -1.951 -0.943 -2.354
C 0.418 4.524 2.107
C -0.091 -0.573 -1.336
H -3.184 1.001 -1.458
H 1.768 -2.650 -2.060
H -1.277 5.213 3.357
H -1.156 0.553 -2.802
H 1.321 -4.062 1.509
C 1.450 -3.292 -1.238
H -1.551 -3.873 0.395
H 1.881 0.130 1.262
H 2.443 4.592 1.214
C 0.588 2.643 0.726
H -0.340 -5.040 -0.166
C -0.270 5.384 3.008
C -2.259 0.688 -0.973
H 1.267 1.106 -1.231
N 0.395 6.442 3.416
N -0.280 -1.681 -0.366
C -0.487 -4.021 0.209
H 0.853 3.264 -0.139
N 0.606 -1.453 0.758
H -2.534 0.045 -0.133
S 1.889 6.447 2.728
H -0.596 -2.666 -2.949
C -0.236 1.453 0.280
H 1.513 2.329 1.219
H 0.016 -1.134 1.518
H 2.358 -0.784 -0.177
H -0.759 -4.338 -2.427
C 1.508 -0.370 0.369
C -0.883 -3.302 -2.112
O -0.187 3.411 1.637
C -0.020 -3.046 -0.882
H -0.562 0.923 1.182
C 1.677 5.002 1.848
O -0.355 -3.860 2.591
C -1.487 1.896 -0.467
H 1.586 -4.325 -1.561

Structure: CC(C)(CC=O)N1NC[C@@H]2[C@@H](COc3cnsc3)CCC[C@@H]21

47
C16H25N3O2S
O -2.234 -2.587 0.892
H -4.271 -0.529 1.336
H 3.400 1.563 -3.072
H -0.085 1.272 0.061
N 1.488 -0.981 -0.926
C 3.226 0.854 -2.256
H 2.982 2.699 -0.278
H -1.178 -2.416 2.587
H 0.784 -1.188 1.584
C 0.086 -0.672 0.911
C 0.157 -1.364 -0.439
H -2.764 -1.638 2.650
H 2.409 -0.742 -3.578
C 3.229 -0.518 -2.878
H 0.963 1.908 -3.354
N -4.825 -2.489 -1.548
C 1.095 1.402 1.832
H -0.344 -0.313 3.601
H 1.570 2.360 1.627
H -0.829 2.311 2.130
C 2.160 2.685 -0.993
C -3.348 -2.210 0.224
H -3.154 -3.713 -1.391
H 0.076 2.093 3.613
N 1.776 0.346 -0.388
H 0.075 -2.447 -0.403
C 0.747 1.276 -2.491
H -1.870 0.540 3.451
O 4.117 -1.321 -2.701
C -0.936 0.318 2.930
H -1.910 0.090 1.017
C 1.940 1.275 -1.530
H 2.170 -1.597 -0.498
S -5.469 -1.248 -0.684
H -0.146 1.676 -2.010
C 0.697 0.678 0.558
H 2.407 3.352 -1.818
C -4.258 -1.226 0.516
H 1.265 3.074 -0.510
C -1.225 -0.481 1.653
H 0.528 0.271 -2.846
C -3.719 -2.897 -0.965
H -0.612 -0.978 -1.114
C -0.173 1.617 2.664
H 4.067 0.909 -1.566
H 1.817 0.788 2.375
C -1.880 -1.800 2.026

Structure: CC(C)(CC=O)N1NC[C@@H]2[C@@H](COc3cnsc3)CCC[C@H]21